Bond lengths and angles (calculated, gas phase, atoms numbered as in the SMILES, hydrogens last):

CP(C)C[P@@](C)CS[C@@H]1NC[C@H](C(C)(C)C)N1:

| bond | length (Å) |
| --- | --- |
| C1-P2 | 1.836 |
| P2-C3 | 1.837 |
| P2-C4 | 1.846 |
| C4-P5 | 1.839 |
| P5-C6 | 1.834 |
| P5-C7 | 1.848 |
| C7-S8 | 1.811 |
| S8-C9 | 1.858 |
| C9-N10 | 1.441 |
| N10-C11 | 1.459 |
| C11-C12 | 1.528 |
| C12-C13 | 1.536 |
| C13-C14 | 1.528 |
| C13-C15 | 1.526 |
| C13-C16 | 1.527 |
| C12-N17 | 1.477 |
| N17-C9 | 1.447 |
| C1-H18 | 1.090 |
| C1-H19 | 1.092 |
| C1-H20 | 1.089 |
| C3-H21 | 1.089 |
| C3-H22 | 1.090 |
| C3-H23 | 1.091 |
| C4-H24 | 1.094 |
| C4-H25 | 1.094 |
| C6-H26 | 1.092 |
| C6-H27 | 1.089 |
| C6-H28 | 1.089 |
| C7-H29 | 1.092 |
| C7-H30 | 1.093 |
| C9-H31 | 1.090 |
| N10-H32 | 1.014 |
| C11-H33 | 1.096 |
| C11-H34 | 1.087 |
| C12-H35 | 1.096 |
| C14-H36 | 1.092 |
| C14-H37 | 1.090 |
| C14-H38 | 1.091 |
| C15-H39 | 1.090 |
| C15-H40 | 1.089 |
| C15-H41 | 1.091 |
| C16-H42 | 1.091 |
| C16-H43 | 1.092 |
| C16-H44 | 1.091 |
| N17-H45 | 1.008 |

| angle | value (degrees) |
| --- | --- |
| C1-P2-C3 | 99.1 |
| C1-P2-C4 | 98.9 |
| C3-P2-C4 | 98.8 |
| P2-C4-P5 | 111.2 |
| C4-P5-C6 | 99.9 |
| C4-P5-C7 | 99.4 |
| C6-P5-C7 | 99.8 |
| P5-C7-S8 | 113.1 |
| C7-S8-C9 | 100.5 |
| S8-C9-N10 | 116.1 |
| S8-C9-N17 | 105.4 |
| N10-C9-N17 | 105.2 |
| C9-N10-C11 | 104.5 |
| N10-C11-C12 | 101.5 |

CP(C)C[P@@](C)CS[C@H]1NC[C@H](C(C)(C)C)N1:

| bond | length (Å) |
| --- | --- |
| C1-P2 | 1.837 |
| P2-C3 | 1.835 |
| P2-C4 | 1.848 |
| C4-P5 | 1.844 |
| P5-C6 | 1.831 |
| P5-C7 | 1.848 |
| C7-S8 | 1.810 |
| S8-C9 | 1.877 |
| C9-N10 | 1.430 |
| N10-C11 | 1.461 |
| C11-C12 | 1.538 |
| C12-C13 | 1.540 |
| C13-C14 | 1.528 |
| C13-C15 | 1.528 |
| C13-C16 | 1.525 |
| C12-N17 | 1.477 |
| N17-C9 | 1.436 |
| C1-H18 | 1.091 |
| C1-H19 | 1.090 |
| C1-H20 | 1.089 |
| C3-H21 | 1.092 |
| C3-H22 | 1.089 |
| C3-H23 | 1.089 |
| C4-H24 | 1.095 |
| C4-H25 | 1.095 |
| C6-H26 | 1.089 |
| C6-H27 | 1.089 |
| C6-H28 | 1.092 |
| C7-H29 | 1.092 |
| C7-H30 | 1.093 |
| C9-H31 | 1.091 |
| N10-H32 | 1.013 |
| C11-H33 | 1.087 |
| C11-H34 | 1.095 |
| C12-H35 | 1.095 |
| C14-H36 | 1.089 |
| C14-H37 | 1.092 |
| C14-H38 | 1.091 |
| C15-H39 | 1.092 |
| C15-H40 | 1.090 |
| C15-H41 | 1.090 |
| C16-H42 | 1.091 |
| C16-H43 | 1.089 |
| C16-H44 | 1.090 |
| N17-H45 | 1.009 |

| angle | value (degrees) |
| --- | --- |
| C1-P2-C3 | 99.3 |
| C1-P2-C4 | 98.9 |
| C3-P2-C4 | 99.0 |
| P2-C4-P5 | 111.6 |
| C4-P5-C6 | 99.8 |
| C4-P5-C7 | 99.2 |
| C6-P5-C7 | 99.2 |
| P5-C7-S8 | 112.2 |
| C7-S8-C9 | 99.5 |
| S8-C9-N10 | 116.0 |
| S8-C9-N17 | 109.0 |
| N10-C9-N17 | 102.9 |
| C9-N10-C11 | 105.2 |
| N10-C11-C12 | 102.9 |

C[C@@H](Oc1cccc(C#N)c1)P(C)C:

| bond | length (Å) |
| --- | --- |
| C1-C2 | 1.519 |
| C2-O3 | 1.434 |
| O3-C4 | 1.356 |
| C4:C5 | 1.399 |
| C5:C6 | 1.384 |
| C6:C7 | 1.392 |
| C7:C8 | 1.391 |
| C8-C9 | 1.436 |
| C9#N10 | 1.158 |
| C8:C11 | 1.400 |
| C2-P12 | 1.856 |
| P12-C13 | 1.834 |
| P12-C14 | 1.835 |
| C11:C4 | 1.390 |
| C1-H15 | 1.089 |
| C1-H16 | 1.089 |
| C1-H17 | 1.089 |
| C2-H18 | 1.095 |
| C5-H19 | 1.081 |
| C6-H20 | 1.080 |
| C7-H21 | 1.079 |
| C11-H22 | 1.078 |
| C13-H23 | 1.089 |
| C13-H24 | 1.090 |
| C13-H25 | 1.089 |
| C14-H26 | 1.089 |
| C14-H27 | 1.090 |
| C14-H28 | 1.089 |

| angle | value (degrees) |
| --- | --- |
| C1-C2-O3 | 110.6 |
| C1-C2-P12 | 111.6 |
| O3-C2-P12 | 109.8 |
| C2-O3-C4 | 119.0 |
| O3-C4-C5 | 115.3 |
| O3-C4-C11 | 124.9 |
| C5-C4-C11 | 119.7 |
| C4-C5-C6 | 120.5 |
| C5-C6-C7 | 120.6 |
| C6-C7-C8 | 118.6 |
| C7-C8-C9 | 119.8 |
| C7-C8-C11 | 121.5 |
| C9-C8-C11 | 118.7 |
| C8-C9-N10 | 179.7 |